Calculated positions (Å) and forces (meV/Å, ±9), distorted molecules. Atoms in the order of the SMILES, hydrogens last

N#CCO/C=C/c1ccc(C(F)(F)F)cc1:

Energy above the relaxed shape: 365 meV

24
positions, forces
N 0.170 -4.846 -0.006 -1999 -1359 1177
C 1.035 -4.270 -0.460 2632 1780 -1790
C 2.133 -3.521 -1.167 -288 -204 666
O 2.745 -2.566 -0.302 -294 -348 -726
C 2.012 -1.455 -0.052 -549 -358 -325
C 0.760 -1.197 -0.424 -477 -418 -213
C 0.043 0.012 -0.074 -422 1394 1
C -1.346 0.013 0.019 -490 -1070 -232
C -2.060 1.169 0.348 -579 -1010 -152
C -1.386 2.319 0.585 350 2376 957
C -2.137 3.635 0.961 -156 -2857 -1911
F -1.406 4.481 1.605 820 1069 762
F -2.571 4.212 -0.179 27 340 163
F -3.217 3.347 1.675 -411 152 439
C 0.010 2.355 0.500 -721 2449 363
C 0.679 1.261 0.121 1827 -2465 -177
H 2.924 -4.209 -1.437 -4 -160 85
H 1.733 -3.092 -2.099 68 140 479
H 2.535 -0.761 0.539 780 572 612
H 0.137 -1.909 -0.942 171 -298 -108
H -1.885 -0.938 -0.165 306 751 189
H -3.136 1.148 0.443 -14 -102 -73
H 0.533 3.309 0.693 -313 -719 -141
H 1.766 1.252 0.036 -261 343 -45

C[S@](=O)CC(=O)NCC(F)F:

Energy above the relaxed shape: 2310 meV

20
positions, forces
C 1.386 2.172 1.424 -5329 -3377 -4490
S 1.555 0.543 2.076 -474 -682 1127
O 2.385 -0.295 1.191 533 -4 -792
C -0.185 -0.049 1.875 2539 -1756 1054
C -0.692 0.071 0.479 -4550 2482 4866
O -1.756 0.568 0.158 -1149 1134 433
N 0.001 -0.552 -0.305 6114 -4592 -9911
C -0.349 -0.526 -1.855 1441 1194 1614
C -1.267 -1.599 -2.173 -2822 216 1199
F -1.760 -1.534 -3.441 892 -234 -63
F -0.744 -2.762 -1.872 1546 -2370 -780
H 0.755 2.761 1.987 -1671 939 1430
H 2.240 2.609 1.398 5730 2477 -300
H 0.926 2.116 0.289 1191 177 2714
H -0.065 -1.134 2.295 -507 1851 -1091
H -0.603 0.538 2.616 -1773 1107 1172
H 1.003 -0.774 -0.186 -843 115 742
H -0.851 0.404 -2.071 103 355 52
H 0.536 -0.657 -2.496 112 266 714
H -2.108 -1.584 -1.519 -1080 701 310